Distorted molecules: calculated positions (pm) and forces (nN, ±0.014); atoms in the order of the SMILES, hydrogens last

O=C(CC(F)(F)F)SCc1cccs1

Energy above the relaxed shape: 171 zJ

atom	x (pm)	y (pm)	z (pm)	Fx (nN)	Fy (nN)	Fz (nN)
O1	-40.9	-27.8	-142.6	7.870	-7.531	-8.099
C2	-106.5	32.5	-73.9	-7.434	7.423	6.696
C3	-183.4	153.3	-120.7	-0.503	4.383	0.576
C4	-306.4	119.4	-202.8	1.454	3.346	-2.872
F5	-375.3	233.0	-239.4	1.525	-1.112	0.168
F6	-266.8	60.4	-321.7	-1.687	0.242	2.768
F7	-393.6	51.2	-135.0	-0.567	-2.407	0.080
S8	-131.8	6.1	95.4	0.289	-0.733	1.521
C9	-23.7	-138.8	112.7	-0.482	-2.138	-2.600
C10	120.0	-109.4	130.8	1.145	0.511	1.251
C11	222.5	-106.5	40.8	-1.393	1.820	-3.651
C12	345.7	-49.8	92.0	-3.477	-3.185	-0.678
C13	339.1	-38.0	225.7	1.256	1.524	2.134
S14	178.9	-61.0	286.4	0.675	-0.421	0.135
H15	-112.7	217.0	-179.6	-1.148	-1.189	0.142
H16	-216.2	224.6	-36.7	0.458	-2.260	-1.541
H17	-66.0	-192.9	196.4	0.061	-0.343	0.200
H18	-34.3	-203.6	17.2	-0.070	1.762	2.476
H19	196.0	-118.7	-69.8	1.183	-0.053	2.697
H20	427.8	-42.2	28.6	2.329	0.495	-0.869
H21	424.1	-11.7	291.3	-1.484	-0.135	-0.534

O=C(O)CO/C=C/CO

Energy above the relaxed shape: 46 zJ

atom	x (pm)	y (pm)	z (pm)	Fx (nN)	Fy (nN)	Fz (nN)
O1	-130.9	-173.4	-91.8	1.334	0.868	-0.103
C2	-94.8	-84.0	-164.8	-3.870	-2.663	0.133
O3	-185.5	-22.9	-245.0	1.573	1.228	-0.507
C4	42.3	-35.6	-188.6	2.667	2.309	1.946
O5	136.7	-85.0	-90.8	-1.593	-0.225	-3.454
C6	124.5	-35.3	31.4	-0.534	1.497	2.041
C7	41.3	59.8	78.3	0.166	0.134	-0.593
C8	43.3	101.6	223.7	2.005	-3.634	-2.187
O9	-75.3	65.6	286.3	-1.725	-2.005	0.722
H10	-271.1	-63.8	-232.0	-0.170	-0.442	0.428
H11	41.9	76.5	-185.3	-0.006	-1.360	-0.221
H12	80.5	-65.9	-284.8	-0.154	-0.362	-0.414
H13	198.9	-81.5	93.7	0.132	-0.049	0.661
H14	-33.2	108.9	14.8	0.373	-0.435	0.364
H15	133.3	52.0	266.8	-0.801	0.481	0.265
H16	57.2	205.2	230.8	-0.136	2.340	0.533
H17	-96.4	-28.8	264.4	0.741	2.316	0.386

CS(=O)(=O)CC#CCCl

Energy above the relaxed shape: 60 zJ

atom	x (pm)	y (pm)	z (pm)	Fx (nN)	Fy (nN)	Fz (nN)
C1	186.5	27.7	90.1	8.267	3.030	-4.758
S2	141.5	137.4	-40.6	0.210	0.020	-0.102
O3	59.2	241.1	13.5	-0.023	-0.007	0.044
O4	258.9	169.6	-116.1	-0.053	0.016	-0.005
C5	39.5	35.6	-147.9	-0.056	-0.006	0.013
C6	-73.4	-23.0	-78.0	0.123	0.052	-0.068
C7	-163.7	-71.1	-14.6	-0.059	-0.035	0.063
C8	-272.0	-128.6	62.8	-0.010	-0.012	0.006
Cl9	-209.9	-241.3	187.3	0.001	0.002	0.004
H10	107.5	-1.2	135.5	-8.621	-3.157	4.962
H11	249.7	86.3	156.4	0.105	0.018	-0.100
H12	242.1	-56.0	48.9	0.106	0.077	-0.051
H13	104.5	-39.8	-192.0	0.012	-0.004	0.003
H14	7.8	104.8	-226.0	0.008	-0.001	-0.009
H15	-339.6	-185.5	-0.3	-0.004	-0.007	-0.008
H16	-327.8	-51.6	115.1	-0.005	0.010	0.007

COC(=O)[C@H]1CCC=C1CO

Energy above the relaxed shape: 743 zJ

atom	x (pm)	y (pm)	z (pm)	Fx (nN)	Fy (nN)	Fz (nN)
C1	225.2	-271.3	-15.4	15.199	7.900	3.072
O2	213.8	-130.2	-45.7	-9.158	-0.207	3.097
C3	75.3	-96.0	29.7	6.218	5.491	-7.955
O4	21.3	-174.3	93.7	-2.370	-4.157	3.938
C5	24.3	39.5	-20.6	6.718	1.258	3.599
C6	-13.7	37.3	-163.5	5.201	6.335	-3.740
C7	-112.0	165.4	-167.5	-1.621	-5.066	-10.299
C8	-167.4	154.5	-40.7	-6.445	6.551	7.171
C9	-93.9	92.1	50.4	0.720	0.669	2.633
C10	-104.6	101.9	203.9	-5.462	0.506	-4.509
O11	-173.3	-7.1	256.8	5.018	-6.661	-1.839
H12	325.9	-279.9	-77.5	-3.440	-1.987	2.157
H13	255.1	-267.9	97.3	-0.057	-0.894	-2.785
H14	160.1	-343.5	-15.0	-7.110	-5.107	-2.307
H15	118.9	119.5	-2.9	-3.545	-3.268	-0.646
H16	83.7	58.4	-232.3	-3.878	-1.429	2.306
H17	-57.8	-54.1	-185.5	-1.757	-2.153	-1.335
H18	-67.5	261.3	-204.8	-0.444	-1.419	1.191
H19	-202.0	134.3	-249.7	3.780	1.839	2.727
H20	-256.7	231.0	-9.2	3.288	-3.489	-1.039
H21	-17.8	125.1	251.4	4.850	0.191	1.723
H22	-167.1	186.6	223.9	-0.842	1.003	0.051
H23	-107.2	-87.6	219.9	-4.859	4.095	2.791

CN(C)[C@H](NC(=O)O)C(=O)O

Energy above the relaxed shape: 187 zJ

atom	x (pm)	y (pm)	z (pm)	Fx (nN)	Fy (nN)	Fz (nN)
C1	54.6	175.9	-82.5	-0.352	0.149	1.221
N2	37.0	105.7	56.2	0.087	5.014	-6.631
C3	165.2	68.3	96.0	0.939	-2.590	2.534
C4	-52.0	2.0	36.6	-1.651	-5.522	2.787
N5	-22.1	-106.3	-60.5	2.586	1.240	4.955
C6	25.1	-227.7	-21.6	1.510	2.602	1.175
O7	74.4	-256.0	84.1	-0.135	0.133	2.280
O8	28.8	-310.0	-122.0	0.042	-4.270	-2.687
C9	-191.3	51.9	7.7	3.975	1.090	7.063
O10	-246.3	33.6	-90.4	-4.991	-1.839	-9.627
O11	-247.9	115.0	109.8	2.511	0.161	2.548
H12	-43.8	208.6	-123.8	1.103	-0.461	0.762
H13	101.9	106.1	-159.4	-0.521	1.440	1.790
H14	115.0	267.7	-61.8	-0.550	-1.508	-0.725
H15	156.2	21.2	191.2	0.005	-0.961	1.405
H16	232.2	146.3	112.1	1.084	2.976	0.029
H17	217.3	-1.0	34.5	0.382	-1.359	-1.656
H18	-59.1	-57.0	131.1	0.083	1.002	-0.378
H19	-70.4	-107.9	-141.1	-3.110	0.349	-5.315
H20	68.0	-394.0	-87.2	-0.782	1.740	-0.679
H21	-334.2	140.6	84.3	-2.217	0.612	-0.850

FC(F)(F)O/C=C/C=C\C=C/Br

Energy above the relaxed shape: 21 zJ

atom	x (pm)	y (pm)	z (pm)	Fx (nN)	Fy (nN)	Fz (nN)
F1	270.5	303.5	-145.0	0.351	0.025	0.369
C2	328.7	190.3	-106.6	-1.106	-1.970	-0.545
F3	384.4	208.9	13.3	-0.294	0.139	-0.707
F4	421.4	157.6	-194.3	0.128	0.308	0.382
O5	237.8	85.3	-105.7	0.524	2.196	0.918
C6	128.4	110.2	-23.1	-0.743	-0.926	0.674
C7	31.6	17.1	-12.7	0.052	0.807	0.260
C8	-83.1	34.6	75.8	1.168	-1.059	-1.412
C9	-184.5	-52.0	90.6	-0.345	-1.701	-0.470
C10	-196.2	-180.7	19.6	-0.249	1.295	1.181
C11	-295.3	-269.0	37.7	0.279	-0.753	-0.826
Br12	-440.7	-244.4	153.1	-0.178	0.137	0.208
H13	128.1	201.9	37.7	0.247	-0.701	-0.843
H14	37.9	-73.8	-69.9	0.320	-0.086	-0.359
H15	-81.4	122.3	133.6	-0.238	1.663	1.157
H16	-261.6	-31.6	163.0	-0.152	0.250	0.040
H17	-116.9	-206.5	-48.3	-0.005	-0.361	-0.360
H18	-302.0	-364.3	-15.2	0.240	0.737	0.335

C1=C[C@H]([C@H]2CO2)CO1

Energy above the relaxed shape: 41 zJ

atom	x (pm)	y (pm)	z (pm)	Fx (nN)	Fy (nN)	Fz (nN)
C1	-1.8	-130.3	-180.5	-0.015	0.229	0.339
C2	-23.6	-2.9	-148.3	-0.875	0.694	0.788
C3	-57.7	8.7	2.2	7.800	-5.605	-2.670
C4	67.9	58.5	74.8	-1.628	0.466	-0.105
C5	73.7	198.1	117.0	0.147	0.105	0.113
O6	44.6	94.4	211.3	0.183	0.075	0.145
C7	-76.0	-144.5	30.2	-0.846	0.821	0.208
O8	-16.7	-219.2	-78.5	-0.114	0.439	0.206
H9	27.3	-173.8	-274.7	0.087	0.051	0.003
H10	-14.2	81.4	-214.5	0.033	-0.027	-0.134
H11	-138.0	63.9	26.0	-4.511	3.080	1.316
H12	161.5	6.0	58.4	-0.284	-0.182	-0.214
H13	-9.8	263.2	94.1	0.028	-0.002	-0.007
H14	169.4	246.5	130.7	-0.009	0.010	0.027
H15	-182.7	-166.6	30.9	-0.028	-0.257	0.048
H16	-30.9	-178.4	123.1	0.032	0.103	-0.060

NCO/C=C\C(=O)O

Energy above the relaxed shape: 289 zJ

atom	x (pm)	y (pm)	z (pm)	Fx (nN)	Fy (nN)	Fz (nN)
N1	-111.0	-224.3	-13.4	1.991	-3.606	8.500
C2	-87.2	-129.8	-105.3	-3.789	5.699	-5.754
O3	-3.5	-14.4	-77.1	3.396	-2.150	-0.109
C4	-47.1	74.5	10.6	-6.808	-3.138	-4.606
C5	23.5	163.5	70.1	-0.282	1.193	3.114
C6	161.2	159.8	86.9	11.839	8.995	3.750
O7	225.4	253.3	161.8	-5.732	-8.135	-5.519
O8	243.2	84.2	6.4	-0.188	2.672	3.483
H9	-160.4	-188.5	76.0	1.593	-1.108	-3.457
H10	-20.2	-271.2	23.2	-3.329	1.491	-1.591
H11	-187.4	-77.3	-133.2	2.066	-1.718	0.654
H12	-48.0	-167.5	-201.1	0.253	-0.059	1.113
H13	-158.8	78.7	2.9	1.251	0.393	1.211
H14	-33.9	226.6	131.2	-0.266	1.766	1.094
H15	191.2	20.3	-36.4	-1.993	-2.294	-1.887